# Calculated isomers of C9H18NP (gas phase, 298.15 K, ±0.009 eV)

{"isomer": "CN(C)/C=C(\\C1CC1)P(C)C", "relative_enthalpy_ev": 0.000}
{"isomer": "CN(C)/C=C(/C1CC1)P(C)C", "relative_enthalpy_ev": 0.085}